Conformers (calculated, isolated molecules, atoms numbered as in the SMILES, hydrogens last, from a machine-learned potential, ±0.4 kJ/mol):

NCc1ccc(OC(F)(F)F)o1

conformer: shape | ΔE (kJ/mol)
1: H13-N1-C2-C3 61°; N1-C2-C3-C4 118°; C5-C6-O7-C8 86°; C6-O7-C8-F9 175° | 0.0
2: H13-N1-C2-C3 -55°; N1-C2-C3-C4 114°; C5-C6-O7-C8 1°; C6-O7-C8-F9 61° | 3.5
3: H13-N1-C2-C3 172°; N1-C2-C3-C4 -15°; C5-C6-O7-C8 -3°; C6-O7-C8-F9 61° | 7.4
4: H13-N1-C2-C3 -59°; N1-C2-C3-C4 -114°; C5-C6-O7-C8 8°; C6-O7-C8-F9 179° | 8.6
5: H13-N1-C2-C3 61°; N1-C2-C3-C4 114°; C5-C6-O7-C8 179°; C6-O7-C8-F9 61° | 9.5

NCc1ccc([SiH3])o1

1: H9-N1-C2-C3 60°; N1-C2-C3-C4 113° | 0.0
2: H9-N1-C2-C3 -70°; N1-C2-C3-C4 -15° | 3.5
3: H9-N1-C2-C3 175°; N1-C2-C3-C4 114° | 5.1

Nc1ccc(-c2ccc([C@@H]3CO3)o2)cc1

1: H16-N1-C2-C3 28°; C4-C5-C6-C7 -9°; C8-C9-C10-C11 57° | 0.0
2: H16-N1-C2-C3 -27°; C4-C5-C6-C7 8°; C8-C9-C10-C11 63° | 0.1
3: H16-N1-C2-C3 27°; C4-C5-C6-C7 -3°; C8-C9-C10-C11 -11° | 0.9
4: H16-N1-C2-C3 156°; C4-C5-C6-C7 169°; C8-C9-C10-C11 -16° | 1.1

Nc1ccc(-c2ccc(O)o2)cc1

1: H14-N1-C2-C3 156°; C4-C5-C6-C7 179°; C8-C9-O10-H20 178° | 0.0
2: H14-N1-C2-C3 25°; C4-C5-C6-C7 178°; C8-C9-O10-H20 0° | 2.8